**Geometry, calculated (isolated molecules, Å, at the energy minimum)**

CC(=O)O[C@H]1CCC[C@H](C(C)=O)O1, C9H14O4

Rotational constants (GHz): 1.304, 0.586, 0.454

27
C9H14O4
C 1.513 -0.127 3.718
C 0.715 0.276 2.517
O -0.355 0.823 2.536
O 1.374 -0.054 1.379
C 0.684 0.168 0.168
C 1.693 0.250 -0.950
C 0.953 0.367 -2.278
C -0.036 -0.784 -2.419
C -0.933 -0.882 -1.197
C -2.006 0.215 -1.133
C -2.743 0.353 0.168
O -2.261 0.887 -2.108
O -0.181 -0.935 0.014
H 0.984 0.166 4.618
H 2.492 0.346 3.684
H 1.665 -1.204 3.703
H 0.101 1.092 0.249
H 2.299 -0.658 -0.922
H 2.348 1.104 -0.778
H 0.415 1.316 -2.320
H 1.660 0.362 -3.106
H 0.507 -1.726 -2.513
H -0.657 -0.656 -3.303
H -1.482 -1.827 -1.212
H -3.571 1.043 0.039
H -3.106 -0.622 0.493
H -2.071 0.706 0.950

CC(=O)O[C@H]1CCC[C@@H](C(C)=O)O1, C9H14O4

Rotational constants (GHz): 1.216, 0.535, 0.401

27
C9H14O4
C -1.607 -3.594 0.830
C -1.134 -2.476 -0.046
O -0.562 -2.594 -1.094
O -1.449 -1.276 0.510
C -0.971 -0.142 -0.175
C -1.752 1.068 0.276
C -1.154 2.317 -0.368
C 0.349 2.382 -0.117
C 0.988 1.067 -0.529
C 2.489 1.026 -0.281
C 3.088 -0.291 0.116
O 3.146 2.030 -0.441
O 0.390 -0.020 0.161
H -1.401 -4.543 0.349
H -1.093 -3.539 1.788
H -2.673 -3.487 1.020
H -1.058 -0.305 -1.255
H -2.800 0.945 0.004
H -1.684 1.124 1.364
H -1.645 3.211 0.015
H -1.338 2.290 -1.445
H 0.551 2.542 0.944
H 0.815 3.196 -0.669
H 0.854 0.918 -1.613
H 4.169 -0.207 0.115
H 2.728 -0.569 1.106
H 2.755 -1.075 -0.564

CC(=O)O[C@H]1CCC[C@H](C)O1, C8H14O3

Rotational constants (GHz): 2.035, 0.694, 0.625

25
C8H14O3
C -2.890 2.043 -0.911
C -1.394 2.006 -1.020
O -0.697 2.929 -1.357
O -0.920 0.793 -0.690
C 0.516 0.616 -0.808
C 1.199 1.129 0.444
C 0.854 0.261 1.646
C 1.137 -1.198 1.308
C 0.397 -1.601 0.046
C 0.732 -2.997 -0.418
O 0.740 -0.730 -1.044
H -3.189 1.783 0.102
H -3.245 3.035 -1.164
H -3.322 1.305 -1.584
H 0.844 1.151 -1.694
H 0.923 2.172 0.592
H 2.275 1.094 0.256
H -0.203 0.379 1.894
H 1.427 0.578 2.517
H 2.209 -1.343 1.145
H 0.835 -1.857 2.124
H -0.681 -1.515 0.219
H 0.193 -3.234 -1.333
H 1.800 -3.079 -0.614
H 0.460 -3.723 0.347

CC(=O)O[C@H]1CCC[C@@H](Cl)O1, C7H11ClO3

Rotational constants (GHz): 1.492, 0.590, 0.462

22
C7H11ClO3
C 2.505 0.158 2.852
C 1.201 0.433 2.173
O 0.197 0.823 2.699
O 1.305 0.188 0.836
C 0.113 0.297 0.102
C 0.439 0.534 -1.351
C -0.860 0.520 -2.153
C -1.652 -0.755 -1.866
C -1.809 -0.913 -0.369
Cl -2.620 -2.436 0.031
O -0.558 -0.938 0.269
H 2.421 0.397 3.905
H 2.761 -0.892 2.723
H 3.292 0.750 2.389
H -0.504 1.099 0.520
H 0.960 1.485 -1.458
H 1.106 -0.264 -1.681
H -1.463 1.390 -1.882
H -0.651 0.599 -3.219
H -2.635 -0.726 -2.335
H -1.120 -1.630 -2.240
H -2.428 -0.117 0.055

CC(=O)O[C@H]1CCC[C@H](N)O1, C7H13NO3

Rotational constants (GHz): 2.056, 0.692, 0.623

24
C7H13NO3
C -3.463 -0.596 0.492
C -2.474 0.461 0.099
O -2.701 1.643 0.044
O -1.279 -0.084 -0.189
C -0.249 0.838 -0.633
C 0.431 1.462 0.570
C 1.225 0.419 1.343
C 2.157 -0.325 0.394
C 1.374 -0.919 -0.758
N 2.235 -1.556 -1.697
O 0.620 0.117 -1.436
H -3.592 -1.299 -0.329
H -3.085 -1.152 1.347
H -4.410 -0.129 0.738
H -0.721 1.585 -1.263
H -0.323 1.948 1.187
H 1.101 2.236 0.192
H 1.791 0.892 2.144
H 0.540 -0.292 1.811
H 2.902 0.362 -0.017
H 2.688 -1.128 0.903
H 0.657 -1.655 -0.389
H 2.878 -0.882 -2.091
H 1.697 -1.945 -2.460

CC(=O)O[C@H]1CCC[C@@H](N)O1, C7H13NO3

Rotational constants (GHz): 2.026, 0.686, 0.568

24
C7H13NO3
C -0.345 2.223 -3.234
C 0.384 1.501 -2.142
O 1.529 1.142 -2.181
O -0.433 1.315 -1.074
C 0.110 0.563 -0.008
C -0.654 0.882 1.253
C -0.138 -0.016 2.374
C -0.161 -1.480 1.947
C 0.554 -1.661 0.621
N 0.487 -3.011 0.171
O -0.038 -0.788 -0.359
H -0.700 3.183 -2.863
H -1.215 1.643 -3.533
H 0.319 2.369 -4.077
H 1.174 0.801 0.093
H -1.712 0.695 1.064
H -0.530 1.936 1.501
H 0.889 0.270 2.618
H -0.727 0.128 3.278
H 0.311 -2.116 2.695
H -1.193 -1.818 1.820
H 1.609 -1.380 0.720
H -0.478 -3.280 0.034
H 0.958 -3.105 -0.718